Isomers (calculated, gas phase, 298.15 K)

C11H15FO3 (±1 kJ/mol)

{"isomer": "COc1ccc(C[C@@H](O)[C@@H](O)CF)cc1", "delta_h_relative_to_the_lowest_isomer_listed_kj_per_mol": 1.2}
{"isomer": "COc1ccc(C[C@@H](O)[C@H](O)CF)cc1", "delta_h_relative_to_the_lowest_isomer_listed_kj_per_mol": 0.0}

C12H10F2N6OS (±1.3 kJ/mol)

{"isomer": "O=C(c1cnc(C(F)F)nn1)N(/C=C\\c1nncs1)C1CC1", "delta_h_relative_to_the_lowest_isomer_listed_kj_per_mol": 13.8}
{"isomer": "O=C(c1cnc(C(F)F)nn1)N(/C=C/c1nncs1)C1CC1", "delta_h_relative_to_the_lowest_isomer_listed_kj_per_mol": 0.0}

C11H13FNOP (±1 kJ/mol)

{"isomer": "CP(C)[C@@H]1C(=O)N[C@@H]1c1ccc(F)cc1", "delta_h_relative_to_the_lowest_isomer_listed_kj_per_mol": 4.5}
{"isomer": "CP(C)[C@@H]1C(=O)N[C@H]1c1ccc(F)cc1", "delta_h_relative_to_the_lowest_isomer_listed_kj_per_mol": 0.0}

C7H5ClOS (±1.9 kJ/mol)

{"isomer": "O=C=C(Cl)Cc1cccs1", "delta_h_relative_to_the_lowest_isomer_listed_kj_per_mol": 138.9}
{"isomer": "O=C(S)c1ccccc1Cl", "delta_h_relative_to_the_lowest_isomer_listed_kj_per_mol": 0.0}

C15H15N5O4 (±1.4 kJ/mol)

{"isomer": "COC(=O)[C@@]1(NC(=O)c2cc[nH]c2)CCN[C@H]1C#Cc1cnno1", "delta_h_relative_to_the_lowest_isomer_listed_kj_per_mol": 0.1}
{"isomer": "COC(=O)[C@@]1(NC(=O)c2cc[nH]c2)CCN[C@@H]1C#Cc1cnno1", "delta_h_relative_to_the_lowest_isomer_listed_kj_per_mol": 0.0}

C15H22O2Si (±3 kJ/mol)

{"isomer": "C=CO[C@@H](/C=C/[Si](C)(C)C)c1ccc(OC)cc1", "delta_h_relative_to_the_lowest_isomer_listed_kj_per_mol": 242.4}
{"isomer": "C=C[C@@H](O/C=C/[Si](C)(C)C)c1ccc(OC)cc1", "delta_h_relative_to_the_lowest_isomer_listed_kj_per_mol": 234.4}
{"isomer": "COc1ccc([C@@H]2CC[C@H]([Si](C)(C)C)C2=O)cc1", "delta_h_relative_to_the_lowest_isomer_listed_kj_per_mol": 75.9}
{"isomer": "COC(=O)[C@@H]1Cc2cccc(C)c2[C@H]1[Si](C)(C)C", "delta_h_relative_to_the_lowest_isomer_listed_kj_per_mol": 0.0}

C7H11NO4 (±2 kJ/mol)

{"isomer": "CO[C@@H]1C[C@@H]([N+](=O)[O-])CCC1=O", "delta_h_relative_to_the_lowest_isomer_listed_kj_per_mol": 47.3}
{"isomer": "O=C1CC[C@@H]([N+](=O)[O-])C[C@H]1CO", "delta_h_relative_to_the_lowest_isomer_listed_kj_per_mol": 0.0}

C4H8ClNO (±0.7 kJ/mol)

{"isomer": "OCC/N=C\\CCl", "delta_h_relative_to_the_lowest_isomer_listed_kj_per_mol": 13.1}
{"isomer": "OCC/N=C/CCl", "delta_h_relative_to_the_lowest_isomer_listed_kj_per_mol": 0.0}